## Bonds broken and formed (computed, gas phase, 298.15 K, bond dissociation enthalpies in kcal/mol, ±0.8 kcal/mol)

NNc1ccc(NS(=O)(=O)C23NCSCC2CCCCO3)cc1 + chloromethane (CCl) → methane (C) + NNc1ccc(NS(=O)(=O)C23NCSCC2CCCCO3)c(Cl)c1; broken H-C in NNc1ccc(NS(=O)(=O)C23NCSCC2CCCCO3)cc1 113.6, C-Cl in chloromethane (CCl) 83.6; formed H-C in methane (C) 104.7, C-Cl in NNc1ccc(NS(=O)(=O)C23NCSCC2CCCCO3)c(Cl)c1 95.4; ΔH 197.2 - 200.1 = -2.9 kcal/mol